Proton affinities (calculated, gas phase, 298.15 K, machine-learned potential, ±0.5 kcal/mol)

**NC(=O)c1ccnc(C(N)=O)c1**

{"ion_formed": "NC(=O)c1cc[nH+]c(C(N)=O)c1", "atom": "N", "proton_affinity_kcal_per_mol": 217.8}
{"ion_formed": "NC(=O)c1ccnc(C(N)=[OH+])c1", "atom": "O", "proton_affinity_kcal_per_mol": 213.3}
{"ion_formed": "NC(=O)c1cc(C(N)=[OH+])ccn1", "atom": "O", "proton_affinity_kcal_per_mol": 204.2}

**NC(=O)c1ccnc(C2CC2)c1**

{"ion_formed": "NC(=O)c1cc[nH+]c(C2CC2)c1", "atom": "N", "proton_affinity_kcal_per_mol": 224.1}
{"ion_formed": "NC(=[OH+])c1ccnc(C2CC2)c1", "atom": "O", "proton_affinity_kcal_per_mol": 208.9}

**NC(=O)c1ccnc(CO)c1**

{"ion_formed": "NC(=O)c1cc[nH+]c(CO)c1", "atom": "N", "proton_affinity_kcal_per_mol": 225.5}
{"ion_formed": "NC(=[OH+])c1ccnc(CO)c1", "atom": "O", "proton_affinity_kcal_per_mol": 208.0}